Distorted molecules: computed positions (Å) and forces (eV/Å, ±0.009); atoms in the order of the SMILES, hydrogens last

CC(=O)OOCCC(=O)O:

Energy above the relaxed shape: 1.068 eV

Positions:
C1 2.271 -1.141 1.025
C2 1.094 -1.191 0.043
O3 1.081 -0.855 -1.076
O4 -0.030 -1.547 0.692
O5 -1.185 -1.586 -0.157
C6 -1.882 -0.258 -0.023
C7 -1.430 0.800 -0.865
C8 -0.313 1.596 -0.278
O9 0.170 1.508 0.763
O10 0.172 2.435 -1.150
H11 3.076 -1.356 0.479
H12 2.165 -1.996 1.788
H13 2.241 -0.250 1.513
H14 -2.937 -0.606 -0.234
H15 -1.877 -0.087 1.087
H16 -1.121 0.456 -1.825
H17 -2.334 1.396 -1.051
H18 0.940 2.918 -0.812

Forces:
C1 -4.084 -4.006 1.157
C2 0.033 0.085 2.319
O3 0.705 0.679 -2.699
O4 -0.300 -0.585 1.128
O5 -0.434 1.466 -0.258
C6 -1.746 -4.602 2.870
C7 -0.358 1.606 -0.724
C8 -1.179 0.292 -3.317
O9 1.533 -1.064 5.423
O10 0.368 1.714 -2.533
H11 3.457 -0.246 -1.982
H12 0.000 1.403 -1.028
H13 0.210 2.588 1.234
H14 1.139 0.530 -0.126
H15 0.196 0.385 -1.092
H16 0.271 -0.367 -0.687
H17 0.512 0.491 0.034
H18 -0.323 -0.368 0.278

F[C@@H]1CC[C@@H]1F:

Energy above the relaxed shape: 1.727 eV

Positions:
F1 0.436 1.036 -1.899
C2 0.191 0.861 -0.714
C3 1.072 0.147 0.317
C4 -0.256 -0.634 0.834
C5 -0.917 -0.143 -0.402
F6 -0.797 -1.425 -1.253
H7 -0.241 1.744 -0.361
H8 1.744 0.662 0.958
H9 1.620 -0.724 -0.255
H10 -0.176 -1.705 1.181
H11 -0.596 0.013 1.662
H12 -2.029 -0.027 -0.322

Forces:
F1 2.750 0.666 -7.587
C2 -3.200 -1.995 6.541
C3 0.318 -4.023 -2.165
C4 1.928 2.274 2.338
C5 -1.751 -4.963 -0.945
F6 -0.158 2.473 0.424
H7 -0.251 1.895 1.441
H8 0.321 0.464 0.530
H9 -0.546 1.929 0.939
H10 -0.291 1.316 -0.928
H11 -0.238 -0.620 0.076
H12 1.121 0.583 -0.664

CP(C)CC(=O)C(=O)Cc1cccs1:

Energy above the relaxed shape: 0.145 eV

Positions:
C1 -0.494 -2.242 -1.422
P2 0.940 -1.346 -2.131
C3 0.309 0.377 -2.027
C4 2.139 -1.415 -0.699
C5 1.564 -0.941 0.587
O6 0.962 -1.649 1.369
C7 1.750 0.549 0.935
O8 2.544 1.223 0.321
C9 0.887 1.087 2.057
C10 -0.500 1.310 1.529
C11 -1.535 0.416 1.463
C12 -2.677 0.943 0.800
C13 -2.485 2.225 0.370
S14 -0.922 2.795 0.771
H15 -1.312 -2.181 -2.141
H16 -0.242 -3.292 -1.285
H17 -0.829 -1.830 -0.471
H18 1.134 1.081 -2.127
H19 -0.192 0.570 -1.179
H20 -0.370 0.529 -2.866
H21 3.002 -0.815 -0.983
H22 2.425 -2.462 -0.597
H23 0.849 0.361 2.866
H24 1.335 2.014 2.406
H25 -1.465 -0.583 1.868
H26 -3.597 0.398 0.654
H27 -3.180 2.866 -0.144

Forces:
C1 -0.014 0.007 0.012
P2 0.029 -0.011 -0.053
C3 1.710 -0.629 -2.965
C4 0.032 -0.012 -0.004
C5 0.032 0.019 -0.020
O6 -0.034 -0.022 0.031
C7 0.011 0.036 -0.029
O8 -0.018 -0.024 0.020
C9 0.011 -0.002 0.003
C10 0.006 0.001 -0.017
C11 -0.028 0.015 -0.029
C12 0.022 -0.017 0.016
C13 0.021 -0.004 0.013
S14 -0.004 0.004 -0.019
H15 -0.003 -0.003 -0.002
H16 0.003 0.004 0.001
H17 -0.004 -0.006 0.005
H18 0.018 -0.020 -0.057
H19 -1.799 0.676 3.112
H20 0.052 -0.013 -0.040
H21 -0.018 -0.011 0.010
H22 0.000 0.023 -0.002
H23 -0.002 -0.006 0.009
H24 -0.004 -0.004 0.003
H25 0.001 -0.010 0.009
H26 -0.007 0.000 0.001
H27 -0.012 0.010 -0.004